Calculated geometry and vibrations (isolated molecules, Å, at the energy minimum):

CC(C)C/C(=N\O)[Si](C)(C)C, C8H19NOSi

30
C8H19NOSi
O -0.16 -2.17 -2.19
H 2.61 -0.79 -1.78
C 0.72 -1.27 0.20
H 1.39 0.47 -1.85
H -3.75 -0.66 0.32
H 3.84 0.02 0.96
H -1.66 3.04 -0.01
N -0.99 -1.19 -1.59
C -0.55 -0.78 -0.46
H 3.02 0.86 -1.30
H -0.65 -2.37 -2.99
C 2.23 0.10 -1.28
H -4.03 1.08 0.24
C 1.84 -0.23 0.16
H 2.77 -0.95 1.99
H -0.31 0.75 2.40
C 3.04 -0.73 0.95
C -1.36 0.57 2.14
H 3.43 -1.64 0.51
H -3.53 0.19 -1.21
H 1.06 -2.19 -0.28
Si -1.61 0.59 0.29
H -1.20 2.23 -1.51
H 0.49 -1.50 1.24
H -0.02 2.43 -0.21
C -1.07 2.22 -0.43
H -1.96 1.35 2.61
C -3.40 0.27 -0.13
H -1.65 -0.38 2.57
H 1.47 0.69 0.63

Vibrational wavenumbers, cm⁻¹: 32, 51, 65, 101, 130, 148, 158, 166, 173, 193, 202, 211, 225, 250, 253, 304, 331, 356, 373, 421, 428, 459, 605, 635, 679, 703, 708, 738, 768, 777, 839, 862, 866, 869, 910, 918, 935, 968, 980, 1077, 1148, 1201, 1205, 1261, 1287, 1288, 1294, 1306, 1363, 1373, 1383, 1407, 1424, 1455, 1460, 1460, 1467, 1470, 1477, 1485, 1493, 1500, 1510, 1514, 1649, 3010, 3026, 3027, 3027, 3032, 3032, 3035, 3101, 3105, 3108, 3109, 3110, 3110, 3111, 3113, 3114, 3115, 3128, 3841
Zero-point energy: 163.0 kcal/mol
Entropy at 298.15 K (vibrations below 60 cm^-1 counted as 60): 525.5 J/(mol K)
Rotational constants (GHz): 1.128, 0.670, 0.538

CC(C)C/C(=N\O)c1ccc(Cl)cc1, C11H14ClNO

28
C11H14ClNO
O 1.74 2.68 0.16
C 1.51 -0.82 -0.71
H -1.99 2.35 -0.10
C 2.61 -1.86 -0.54
C -2.19 1.36 0.28
H 0.98 0.77 -2.09
H 1.80 -0.59 -2.84
H 2.35 0.60 0.67
H -2.90 -2.19 1.61
C 1.76 0.03 -1.95
N 0.41 2.29 0.32
H 1.66 3.63 0.07
C -3.74 -0.36 0.89
C -1.39 -0.74 1.11
H 2.71 0.56 -1.86
C 1.42 0.05 0.55
C -1.11 0.54 0.63
H 1.31 -0.59 1.43
H 0.56 -1.34 -0.84
H 2.43 -2.49 0.33
C -3.50 0.92 0.40
C 0.28 1.02 0.50
H -0.59 -1.41 1.39
H 3.58 -1.37 -0.41
H 2.68 -2.50 -1.41
Cl -5.37 -0.91 1.04
C -2.70 -1.20 1.24
H -4.32 1.56 0.13

Vibrational wavenumbers, cm⁻¹: 18, 50, 53, 76, 138, 156, 227, 235, 247, 264, 292, 328, 330, 367, 399, 414, 425, 432, 489, 505, 523, 637, 643, 704, 731, 794, 833, 842, 857, 914, 936, 950, 967, 978, 982, 992, 1033, 1071, 1122, 1127, 1144, 1155, 1200, 1205, 1252, 1302, 1305, 1322, 1334, 1374, 1384, 1408, 1416, 1425, 1428, 1490, 1495, 1504, 1511, 1515, 1535, 1609, 1643, 1678, 3027, 3029, 3033, 3055, 3100, 3107, 3110, 3113, 3123, 3202, 3207, 3217, 3222, 3842
Zero-point energy: 144.5 kcal/mol
Entropy at 298.15 K (vibrations below 60 cm^-1 counted as 60): 496.9 J/(mol K)
Rotational constants (GHz): 1.152, 0.289, 0.250

CC(C)C/C(C#N)=N\O, C6H10N2O

19
C6H10N2O
H -0.97 3.33 1.22
H 1.28 -1.28 1.84
H 1.16 -0.99 -0.63
N 1.98 1.51 -2.66
H 0.10 -3.00 0.39
H -1.43 -2.13 0.53
C 0.65 -0.50 1.40
H -0.24 -0.39 2.02
C 1.17 1.55 -1.83
N 0.01 2.58 -0.15
C 0.25 -0.88 -0.03
C -0.50 -2.20 -0.05
C 0.14 1.50 -0.83
H -1.50 0.39 -0.07
H 1.20 0.44 1.43
H -0.76 -2.50 -1.07
C -0.61 0.21 -0.67
O -0.98 2.47 0.81
H -0.93 -0.12 -1.66

Vibrational wavenumbers, cm⁻¹: 39, 67, 124, 174, 223, 233, 253, 297, 350, 370, 420, 437, 487, 539, 566, 642, 810, 841, 911, 938, 971, 982, 1011, 1111, 1153, 1203, 1238, 1282, 1318, 1374, 1385, 1410, 1416, 1428, 1483, 1494, 1502, 1512, 1516, 1670, 2282, 3027, 3031, 3034, 3054, 3104, 3109, 3116, 3118, 3126, 3832
Zero-point energy: 98.7 kcal/mol
Entropy at 298.15 K (vibrations below 60 cm^-1 counted as 60): 411.5 J/(mol K)
Rotational constants (GHz): 1.893, 1.258, 0.893

CC(C)C/C([SiH3])=N/O, C5H13NOSi

21
C5H13NOSi
H -0.25 -1.39 0.66
H 2.92 -1.05 -0.68
H 0.88 0.62 1.64
C -2.25 -0.79 1.11
H 2.25 -0.73 -2.98
H 0.96 -2.15 -1.53
N 1.06 1.72 -1.10
O 2.40 1.77 -1.54
Si 1.78 -0.92 -1.60
H -2.71 -1.41 0.34
H -2.31 -1.32 2.06
H 2.58 2.72 -1.54
H -0.70 1.32 1.99
C -0.16 0.38 1.86
H -0.19 -0.15 2.81
H -2.83 0.13 1.21
C -0.80 -0.45 0.76
C -0.75 0.28 -0.58
H -1.29 -0.31 -1.33
C 0.65 0.50 -1.07
H -1.25 1.25 -0.49

Vibrational wavenumbers, cm⁻¹: 44, 76, 101, 166, 189, 222, 247, 275, 305, 315, 345, 415, 428, 450, 545, 625, 678, 720, 837, 890, 918, 933, 953, 964, 971, 977, 983, 1107, 1148, 1202, 1209, 1262, 1309, 1362, 1371, 1386, 1408, 1424, 1478, 1493, 1500, 1511, 1515, 1650, 2249, 2270, 2279, 3012, 3023, 3028, 3032, 3077, 3101, 3106, 3113, 3118, 3846
Zero-point energy: 108.9 kcal/mol
Entropy at 298.15 K (vibrations below 60 cm^-1 counted as 60): 424.3 J/(mol K)
Rotational constants (GHz): 2.618, 0.959, 0.830

CC(C)C/C([SiH3])=N\O, C5H13NOSi

21
C5H13NOSi
O -0.53 0.04 2.64
H -3.48 1.83 0.07
N -1.48 0.61 1.77
H 1.39 0.20 1.02
H -3.40 -0.26 -1.16
H 2.21 1.31 -1.06
H -0.55 -1.22 -0.83
C -0.28 -0.80 0.14
H 1.89 -1.75 -1.27
Si -2.61 0.87 -0.62
H -0.78 0.42 3.49
H 3.14 -0.92 -0.35
C 1.13 -0.21 0.04
C -1.33 0.19 0.56
C 1.20 0.91 -0.99
H -1.93 1.52 -1.76
H 0.54 1.74 -0.73
H 0.91 0.55 -1.97
H -0.27 -1.62 0.86
C 2.12 -1.31 -0.30
H 2.11 -2.10 0.45

Vibrational wavenumbers, cm⁻¹: 50, 86, 88, 146, 186, 235, 247, 255, 308, 344, 367, 421, 437, 466, 558, 652, 684, 802, 838, 890, 912, 933, 945, 954, 972, 976, 979, 1083, 1150, 1189, 1201, 1266, 1315, 1366, 1378, 1386, 1408, 1422, 1482, 1494, 1501, 1510, 1516, 1647, 2247, 2252, 2289, 3022, 3024, 3027, 3063, 3081, 3096, 3106, 3111, 3114, 3836
Zero-point energy: 109.1 kcal/mol
Entropy at 298.15 K (vibrations below 60 cm^-1 counted as 60): 423.8 J/(mol K)
Rotational constants (GHz): 2.047, 1.146, 0.854

C/C(CCO)=N\O, C4H9NO2

16
C4H9NO2
H -2.11 -0.66 0.38
H -1.65 2.63 -0.23
O -1.91 -1.60 0.37
C -0.83 -1.75 -0.53
C 1.54 1.23 0.46
C 0.43 -1.05 -0.05
O -0.76 2.37 -0.03
H 1.34 1.79 1.38
N -0.81 0.97 -0.17
H 0.72 -1.45 0.93
C 0.33 0.44 0.07
H 1.26 -1.28 -0.73
H -0.64 -2.82 -0.61
H 2.39 0.58 0.62
H 1.78 1.96 -0.31
H -1.09 -1.37 -1.53

Vibrational wavenumbers, cm⁻¹: 70, 97, 155, 214, 290, 313, 343, 384, 490, 521, 534, 625, 797, 865, 940, 998, 1007, 1040, 1094, 1109, 1210, 1239, 1272, 1376, 1405, 1408, 1418, 1441, 1464, 1486, 1494, 1511, 1714, 3023, 3026, 3052, 3064, 3106, 3123, 3148, 3792, 3850
Zero-point energy: 85.1 kcal/mol
Entropy at 298.15 K (vibrations below 60 cm^-1 counted as 60): 369.8 J/(mol K)
Rotational constants (GHz): 4.218, 1.815, 1.367